# Computed geometry (isolated molecules, Å, at the energy minimum)

## COCN(C)/C=C/CC#N, C7H12N2O

22
C7H12N2O
C -1.729 1.104 -0.271
O -2.242 0.908 1.026
H -2.370 -1.155 0.837
H 2.282 0.353 0.095
H 1.314 2.399 -0.139
H -0.233 2.977 0.501
H -2.104 2.080 -0.572
H 2.773 -2.129 0.064
H 0.687 1.754 1.389
N -0.299 1.098 -0.363
H -2.109 0.334 -0.951
H 3.090 -1.485 -1.532
C 1.362 -2.622 -1.372
N 0.601 -3.367 -1.820
C 2.299 -1.655 -0.798
C -1.993 -0.393 1.525
H -2.519 -0.473 2.471
H -0.277 -0.823 -1.130
C 0.349 -0.085 -0.643
C 1.639 -0.362 -0.398
H -0.927 -0.565 1.688
C 0.408 2.106 0.391

Rotational constants (GHz): 2.042, 0.738, 0.612

## COCN(C)/C=C\CC#N, C7H12N2O

22
C7H12N2O
H -1.953 -0.758 2.322
C -0.921 -0.426 -0.032
C 0.230 1.406 1.127
O 0.021 -1.487 -0.145
H 1.452 -0.011 -0.908
H -0.231 -1.725 -2.194
N 0.270 1.797 -3.172
C -0.277 -2.300 -1.264
C 0.863 1.486 -2.229
H -1.923 -0.863 0.049
H -1.274 -2.740 -1.174
H 0.131 2.019 2.016
H -0.238 -0.973 2.707
H -0.888 0.205 -0.923
N -0.681 0.363 1.118
H 0.462 -3.094 -1.293
C 1.146 1.789 0.224
H 1.649 2.722 0.434
C -0.994 -0.249 2.395
C 1.583 1.065 -1.022
H -1.071 0.526 3.156
H 2.643 1.248 -1.192

Rotational constants (GHz): 1.597, 1.039, 0.728

## C[C@H]1CCCC[C@@H]1CCO, C9H18O

28
C9H18O
C 0.002 -0.073 0.378
H -2.082 0.436 0.606
H 2.867 -0.172 0.593
H -0.978 -0.421 -3.445
C -0.592 0.582 2.785
C -1.750 -0.060 -1.457
H 0.463 -1.665 -1.864
H -1.990 -1.115 -1.295
H -2.666 0.425 -1.798
C -1.294 0.553 -0.139
H 3.119 -0.671 -1.075
H 0.753 1.608 1.498
C 0.627 -0.592 -2.011
H 1.418 -0.495 -2.758
H -1.627 -0.769 3.740
C 2.399 -0.668 -0.256
C 0.453 0.572 1.689
C 1.104 0.011 -0.690
H -1.452 1.192 2.499
H -0.192 -1.134 0.573
O -0.994 -0.764 3.021
H 1.310 1.076 -0.864
H 1.329 0.050 2.074
H -0.476 1.104 -2.734
C -0.660 0.048 -2.512
H 2.207 -1.706 0.023
H -1.138 1.630 -0.275
H -0.161 1.017 3.691

Rotational constants (GHz): 1.882, 0.903, 0.686